**Reaction enthalpies from bond strengths, calculated (gas phase, 298.15 K, bond dissociation enthalpies in kcal/mol, from a machine-learned potential, ±0.7 kcal/mol)**

CC(=O)NC1C=CC(Cc2ccccc2)C=C1 + ClCl (chlorine) -> O=C(CCl)NC1C=CC(Cc2ccccc2)C=C1 + Cl (hydrogen chloride): ΔH -26.0 kcal/mol
  broken: C-H in CC(=O)NC1C=CC(Cc2ccccc2)C=C1 98.4, Cl-Cl in ClCl (chlorine) 57.8
  formed: C-Cl in O=C(CCl)NC1C=CC(Cc2ccccc2)C=C1 79.2, H-Cl in Cl (hydrogen chloride) 103.0